Calculated vibrations (isolated molecules, harmonic)

**Cc1sc(Cc2ncc(Cl)s2)c(S(=O)(=O)CN(C)C)c1[Si](C)(C)C, C15H23ClN2O2S3Si**

Frequencies (harmonic, cm-1): 11, 20, 28, 36, 42, 58, 65, 77, 108, 122, 131, 137, 140, 164, 167, 170, 178, 188, 207, 214, 218, 240, 244, 251, 256, 267, 280, 292, 298, 308, 317, 326, 334, 341, 360, 393, 415, 441, 450, 475, 498, 503, 550, 564, 594, 602, 640, 645, 664, 688, 689, 692, 711, 739, 772, 774, 786, 791, 804, 858, 864, 866, 871, 874, 894, 930, 973, 1045, 1052, 1064, 1072, 1083, 1126, 1140, 1153, 1156, 1173, 1193, 1201, 1214, 1234, 1280, 1286, 1294, 1297, 1302, 1307, 1318, 1337, 1344, 1370, 1423, 1446, 1450, 1455, 1461, 1468, 1469, 1474, 1475, 1478, 1481, 1489, 1492, 1496, 1499, 1505, 1511, 1516, 1521, 1534, 1547, 2960, 2962, 2986, 3023, 3028, 3028, 3053, 3054, 3081, 3092, 3092, 3100, 3102, 3123, 3124, 3129, 3135, 3136, 3140, 3148, 3149, 3153, 3238
Zero-point energy: 956 kJ/mol
Entropy at 298.15 K (vibrations below 60 cm^-1 counted as 60): 762.7 J/(mol K)
Rotational constants (GHz): 0.229, 0.124, 0.105

**Cc1scc(CCn2cnnc2)c1S(=O)(=O)C1CCNCC1, C14H20N4O2S2**

Frequencies (harmonic, cm-1): 21, 35, 41, 55, 61, 71, 103, 109, 115, 137, 165, 182, 206, 258, 264, 274, 282, 294, 302, 330, 357, 368, 396, 443, 445, 460, 470, 504, 531, 554, 563, 600, 608, 656, 670, 690, 706, 770, 777, 800, 825, 832, 843, 850, 874, 880, 923, 936, 940, 944, 956, 1001, 1012, 1032, 1049, 1051, 1057, 1070, 1079, 1092, 1130, 1130, 1161, 1174, 1174, 1183, 1196, 1211, 1214, 1230, 1231, 1255, 1259, 1305, 1315, 1326, 1352, 1356, 1360, 1374, 1378, 1383, 1387, 1417, 1424, 1427, 1430, 1474, 1481, 1483, 1486, 1490, 1491, 1499, 1500, 1506, 1506, 1515, 1561, 1565, 2940, 2941, 3021, 3044, 3046, 3058, 3061, 3078, 3092, 3093, 3109, 3112, 3138, 3139, 3148, 3149, 3234, 3259, 3263, 3545
Zero-point energy: 902 kJ/mol
Entropy at 298.15 K (vibrations below 60 cm^-1 counted as 60): 624.8 J/(mol K)
Rotational constants (GHz): 0.455, 0.163, 0.150

**Cc1scc2c1CC[C@@H]2/N=C/c1conc1[N+](=O)[O-], C12H11N3O3S**

Frequencies (harmonic, cm-1): 13, 17, 32, 43, 65, 94, 106, 145, 174, 202, 211, 231, 260, 262, 314, 337, 373, 435, 463, 480, 498, 506, 569, 608, 618, 633, 639, 688, 726, 754, 782, 791, 811, 851, 856, 876, 901, 938, 947, 967, 978, 987, 1031, 1054, 1073, 1102, 1112, 1147, 1168, 1172, 1186, 1219, 1227, 1297, 1305, 1311, 1322, 1341, 1368, 1396, 1418, 1425, 1468, 1474, 1489, 1491, 1498, 1502, 1551, 1606, 1638, 1647, 1685, 2961, 3038, 3040, 3060, 3096, 3107, 3109, 3119, 3125, 3246, 3289
Zero-point energy: 581 kJ/mol
Entropy at 298.15 K (vibrations below 60 cm^-1 counted as 60): 559.1 J/(mol K)
Rotational constants (GHz): 0.838, 0.134, 0.131

**Cc1sccc1F, C5H5FS**

Frequencies (harmonic, cm-1): 76, 193, 246, 285, 409, 480, 520, 627, 640, 716, 716, 852, 884, 908, 1065, 1070, 1141, 1191, 1264, 1418, 1437, 1495, 1495, 1504, 1631, 3047, 3113, 3139, 3236, 3261
Zero-point energy: 228 kJ/mol
Entropy at 298.15 K (vibrations below 60 cm^-1 counted as 60): 342.3 J/(mol K)
Rotational constants (GHz): 3.257, 2.410, 1.397

**Cc1sccc1[N+](=O)[O-], C5H5NO2S**

Frequencies (harmonic, cm-1): 52, 160, 174, 228, 243, 316, 393, 491, 506, 584, 595, 717, 723, 784, 787, 860, 909, 914, 1051, 1060, 1126, 1192, 1226, 1373, 1419, 1426, 1482, 1493, 1503, 1561, 1601, 3056, 3136, 3140, 3250, 3266
Zero-point energy: 256 kJ/mol
Entropy at 298.15 K (vibrations below 60 cm^-1 counted as 60): 374.4 J/(mol K)
Rotational constants (GHz): 2.568, 1.225, 0.834

**Cc1scnc1/C=N/O, C5H6N2OS**

Frequencies (harmonic, cm-1): 54, 114, 148, 164, 227, 290, 361, 381, 406, 442, 523, 600, 683, 695, 752, 810, 879, 935, 969, 988, 1051, 1144, 1176, 1262, 1285, 1340, 1424, 1448, 1472, 1482, 1492, 1569, 1672, 3050, 3122, 3137, 3147, 3234, 3845
Zero-point energy: 286 kJ/mol
Entropy at 298.15 K (vibrations below 60 cm^-1 counted as 60): 390.7 J/(mol K)
Rotational constants (GHz): 3.186, 0.882, 0.694